# Calculated vibrations (gas phase, harmonic)

## C[C@](CCl)(CC#N)[C@@H]1CSc2c(ccnc2NO)[C@@H]1C(=O)CCl, C15H17Cl2N3O2S

Frequencies (harmonic, cm-1): 20, 32, 39, 54, 65, 76, 96, 110, 124, 140, 160, 163, 165, 175, 213, 234, 239, 266, 270, 291, 307, 320, 328, 352, 368, 374, 382, 403, 432, 449, 455, 505, 514, 519, 553, 577, 601, 635, 685, 721, 742, 760, 772, 784, 804, 812, 826, 840, 876, 882, 894, 916, 930, 941, 977, 981, 996, 1010, 1020, 1071, 1078, 1103, 1116, 1139, 1152, 1170, 1177, 1184, 1208, 1225, 1259, 1279, 1284, 1291, 1306, 1319, 1330, 1338, 1351, 1364, 1377, 1381, 1402, 1419, 1442, 1461, 1470, 1479, 1486, 1497, 1505, 1519, 1559, 1604, 1633, 1786, 2291, 3016, 3041, 3062, 3074, 3086, 3087, 3109, 3114, 3120, 3130, 3136, 3151, 3186, 3187, 3202, 3525, 3581
Zero-point energy: 193.0 kcal/mol
Entropy at 298.15 K (vibrations below 60 cm^-1 counted as 60): 661.9 J/(mol K)
Rotational constants (GHz): 0.283, 0.146, 0.127

## CC(C)(C)C(C)(C)/C(=C/[C@H](O)n1ccc(CCO)c1)c1nnn[nH]1, C17H27N5O2

Frequencies (harmonic, cm-1): 30, 34, 49, 74, 88, 95, 99, 108, 135, 142, 152, 166, 180, 232, 242, 252, 263, 265, 271, 283, 290, 298, 301, 320, 323, 341, 351, 357, 372, 378, 388, 408, 418, 448, 466, 481, 490, 549, 579, 630, 633, 651, 658, 680, 706, 719, 734, 773, 777, 784, 850, 853, 859, 883, 889, 930, 943, 949, 952, 958, 968, 991, 1002, 1014, 1016, 1022, 1046, 1050, 1058, 1066, 1078, 1088, 1096, 1101, 1106, 1129, 1176, 1184, 1188, 1210, 1221, 1230, 1242, 1266, 1268, 1272, 1273, 1284, 1306, 1320, 1322, 1348, 1394, 1396, 1402, 1405, 1410, 1416, 1420, 1431, 1433, 1438, 1454, 1466, 1482, 1487, 1490, 1496, 1498, 1502, 1514, 1517, 1522, 1526, 1529, 1532, 1533, 1580, 1606, 1693, 3020, 3029, 3030, 3033, 3037, 3041, 3045, 3054, 3069, 3093, 3098, 3100, 3102, 3107, 3114, 3119, 3123, 3134, 3137, 3146, 3214, 3245, 3256, 3265, 3393, 3830, 3854
Zero-point energy: 274.1 kcal/mol
Entropy at 298.15 K (vibrations below 60 cm^-1 counted as 60): 671.0 J/(mol K)
Rotational constants (GHz): 0.362, 0.196, 0.184